Bond dissociation enthalpies of O=C1OC(Cl)CC1S, calculated (isolated molecules, 298.15 K, machine-learned potential, ±1.9 kJ/mol)

bond: radicals formed, bond dissociation enthalpy (kJ/mol)
- C-S: O=C1[CH]CC(Cl)O1 + [SH], 285
- C-Cl: O=C1O[CH]CC1S + [Cl], 348
- C-H: O=C1OC(Cl)C[C]1S + [H], 351
- S-H: O=C1OC(Cl)CC1[S] + [H], 373
- C-H: O=C1O[C](Cl)CC1S + [H], 410
- C-H: O=C1OC(Cl)[CH]C1S + [H], 413